## Computed geometry and vibrations (gas phase, Å, at the energy minimum)

### CS[C@H]1CO[C@@H](OC(=O)c2cc(C(F)(F)F)ncn2)SC1, C11H11F3N2O3S2

32
CS[C@H]1CO[C@@H](OC(=O)c2cc(C(F)(F)F)ncn2)SC1
C -0.073 -1.045 -5.324
S -1.319 -0.778 -4.049
C -0.645 -1.824 -2.730
C 0.519 -1.119 -2.052
O 1.126 -1.912 -1.027
C 0.294 -2.230 0.026
O -0.163 -1.019 0.660
C 0.664 -0.501 1.572
O 1.687 -1.001 1.958
C 0.163 0.815 2.103
C 0.898 1.441 3.105
C 0.391 2.648 3.549
C 1.083 3.457 4.626
F 2.149 2.810 5.101
F 1.498 4.627 4.145
F 0.264 3.698 5.644
N -0.722 3.193 3.066
C -1.337 2.502 2.110
N -0.952 1.333 1.595
S -1.161 -3.192 -0.415
C -1.757 -2.103 -1.733
H 0.008 -2.103 -5.563
H 0.897 -0.652 -5.030
H -0.415 -0.509 -6.205
H -0.309 -2.764 -3.170
H 1.322 -0.922 -2.756
H 0.173 -0.170 -1.637
H 0.879 -2.810 0.733
H 1.800 0.998 3.494
H -2.243 2.933 1.707
H -2.131 -1.175 -1.297
H -2.585 -2.626 -2.207

Vibrational wavenumbers, cm⁻¹: 11, 19, 26, 43, 44, 61, 85, 119, 122, 154, 165, 168, 192, 213, 261, 269, 290, 314, 331, 339, 373, 404, 419, 423, 426, 489, 513, 522, 591, 627, 660, 703, 715, 730, 754, 782, 790, 816, 831, 848, 870, 910, 930, 941, 946, 967, 978, 993, 993, 1008, 1075, 1103, 1128, 1132, 1163, 1194, 1200, 1218, 1226, 1232, 1275, 1286, 1301, 1314, 1326, 1353, 1361, 1370, 1379, 1413, 1440, 1475, 1478, 1490, 1499, 1505, 1604, 1640, 1790, 3048, 3050, 3056, 3067, 3126, 3135, 3139, 3141, 3149, 3206, 3243
Zero-point energy: 6.107 eV
Entropy at 298.15 K (vibrations below 60 cm^-1 counted as 60): 617.8 J/(mol K)
Rotational constants (GHz): 0.566, 0.099, 0.094

### Nc1cnc(C(F)F)nc1F, C5H4F3N3

15
Nc1cnc(C(F)F)nc1F
N 0.269 -2.720 -0.734
C 0.176 -1.401 -0.342
C 0.653 -0.902 0.861
N 0.485 0.373 1.234
C -0.168 1.153 0.391
C -0.346 2.588 0.802
F -1.655 2.929 0.770
F 0.300 3.403 -0.068
N -0.672 0.792 -0.796
C -0.491 -0.449 -1.124
F -0.967 -0.854 -2.300
H 0.162 -2.881 -1.721
H 1.025 -3.242 -0.326
H 1.185 -1.547 1.549
H 0.044 2.759 1.802

Vibrational wavenumbers, cm⁻¹: 33, 92, 171, 182, 285, 292, 324, 343, 435, 477, 506, 546, 567, 572, 666, 717, 772, 810, 848, 934, 1012, 1102, 1111, 1143, 1247, 1266, 1291, 1365, 1388, 1425, 1466, 1528, 1614, 1642, 1674, 3131, 3174, 3582, 3690
Zero-point energy: 2.692 eV
Entropy at 298.15 K (vibrations below 60 cm^-1 counted as 60): 398.5 J/(mol K)
Rotational constants (GHz): 2.342, 0.696, 0.594

### C=CO[C@H](/C=C\C1CCC1)C(N)=O, C10H15NO2

28
C=CO[C@H](/C=C\C1CCC1)C(N)=O
C -0.478 -3.789 0.007
C -0.621 -3.386 1.269
O -0.677 -2.107 1.734
C -0.458 -1.082 0.772
C -0.218 0.186 1.538
C 0.426 1.254 1.062
C 1.010 1.412 -0.294
C 0.369 2.464 -1.239
C 1.788 2.810 -1.741
C 2.343 2.185 -0.444
C -1.657 -0.902 -0.165
N -2.858 -1.167 0.395
O -1.505 -0.486 -1.297
H -0.447 -4.849 -0.184
H -0.399 -3.118 -0.835
H -0.714 -4.082 2.089
H 0.395 -1.338 0.143
H -0.643 0.199 2.533
H 0.508 2.120 1.712
H 1.061 0.461 -0.822
H -0.368 2.096 -1.947
H -0.056 3.287 -0.662
H 2.052 2.213 -2.612
H 2.017 3.854 -1.942
H 3.262 1.606 -0.496
H 2.439 2.935 0.343
H -2.902 -1.651 1.272
H -3.672 -1.125 -0.191

Vibrational wavenumbers, cm⁻¹: 31, 47, 69, 81, 102, 134, 153, 175, 224, 274, 301, 321, 336, 392, 477, 488, 545, 581, 613, 628, 659, 715, 721, 762, 794, 800, 859, 911, 920, 938, 952, 969, 981, 991, 994, 1035, 1043, 1084, 1103, 1108, 1180, 1206, 1230, 1238, 1248, 1256, 1269, 1279, 1281, 1295, 1331, 1356, 1368, 1384, 1443, 1453, 1483, 1491, 1517, 1615, 1680, 1705, 1770, 3052, 3057, 3069, 3075, 3083, 3114, 3126, 3134, 3139, 3174, 3179, 3210, 3269, 3601, 3738
Zero-point energy: 6.473 eV
Entropy at 298.15 K (vibrations below 60 cm^-1 counted as 60): 487.6 J/(mol K)
Rotational constants (GHz): 1.481, 0.427, 0.403

### C[C@]1(C#CS(C)(=O)=O)C[C@]1(NN)NOC(=O)S(N)(=O)=O, C8H14N4O6S2

34
C[C@]1(C#CS(C)(=O)=O)C[C@]1(NN)NOC(=O)S(N)(=O)=O
C 2.300 1.431 0.476
C 1.834 0.022 0.191
C 1.108 -0.624 1.248
C 0.444 -1.181 2.095
S -0.761 -2.084 2.904
C -1.544 -0.877 3.912
O -0.145 -3.058 3.742
O -1.681 -2.492 1.881
C 2.678 -0.882 -0.692
C 1.362 -0.399 -1.205
N 0.329 -1.366 -1.399
N -0.968 -0.976 -0.927
N 1.471 0.645 -2.188
O 0.319 1.508 -1.968
C -0.707 1.257 -2.790
O -0.681 0.603 -3.787
S -2.229 2.036 -2.124
N -2.034 1.975 -0.512
O -2.223 3.403 -2.516
O -3.265 1.135 -2.479
H 1.458 2.066 0.746
H 2.778 1.849 -0.405
H 3.010 1.428 1.301
H -2.335 -1.404 4.442
H -0.815 -0.480 4.612
H -1.959 -0.100 3.277
H 3.563 -0.430 -1.114
H 2.758 -1.925 -0.421
H 0.598 -2.270 -1.038
H -1.633 -1.260 -1.638
H -1.197 -1.485 -0.078
H 1.291 0.234 -3.106
H -1.365 2.669 -0.205
H -1.761 1.033 -0.238

Vibrational wavenumbers, cm⁻¹: 14, 28, 33, 40, 62, 71, 95, 108, 148, 155, 173, 192, 197, 208, 218, 232, 251, 269, 306, 311, 331, 345, 354, 382, 390, 425, 432, 452, 459, 483, 494, 512, 523, 550, 566, 590, 596, 610, 656, 698, 739, 764, 787, 826, 840, 874, 904, 942, 952, 961, 977, 982, 1010, 1023, 1076, 1110, 1126, 1146, 1153, 1168, 1183, 1195, 1234, 1292, 1336, 1344, 1358, 1362, 1385, 1418, 1446, 1457, 1461, 1469, 1490, 1500, 1502, 1518, 1612, 1690, 1822, 2248, 3051, 3061, 3123, 3149, 3157, 3167, 3181, 3249, 3420, 3435, 3451, 3539, 3554, 3596
Zero-point energy: 6.867 eV
Entropy at 298.15 K (vibrations below 60 cm^-1 counted as 60): 637.7 J/(mol K)
Rotational constants (GHz): 0.443, 0.186, 0.156